## Computed isomers (gas phase, 298.15 K)

### C14H14O3 (±0.03 eV)

isomer	enthalpy above the lowest of these (eV)
C#CCCC(=O)C(=O)Cc1ccc(OC)cc1	1.351
C#CCCC(=O)/C=C(\O)c1ccc(OC)cc1	0.966
CC#CCC(=O)/C=C(\O)c1ccc(OC)cc1	0.835
C#CCCC(=O)OC(=O)Cc1ccc(C)cc1	0.003
COc1ccc(CC(=O)Cc2ccco2)cc1	0.000

### C14H19NO2 (±0.012 eV)

isomer	enthalpy above the lowest of these (eV)
CO/C(CCc1ccccc1)=N\CCC(C)=O	0.279
CO/C(CCc1ccccc1)=N/CCC(C)=O	0.000

### C18H28FN5 (±0.015 eV)

isomer	enthalpy above the lowest of these (eV)
C=Cc1nnc([C@H](C)[C@@]23CC[C@H](F)NCC[C@H]2CCNC3)cc1N	0.176
C=Cc1nnc([C@H](C)[C@]23CC[C@@H](F)NCC[C@H]2CCNC3)cc1N	0.106
C=Cc1nnc([C@H](C)[C@]23CC[C@@H](F)NCC[C@@H]2CCNC3)cc1N	0.062
C=Cc1nnc([C@H](C)[C@]23CC[C@H](F)NCC[C@H]2CCNC3)cc1N	0.000

### C18H22N2O4 (±0.015 eV)

isomer	enthalpy above the lowest of these (eV)
COC(=O)c1cccc2onc([C@H](O)[C@H]3C[C@@H]4CCNC[C@@H]4C3)c12	0.112
COC(=O)c1cccc2onc([C@H](O)[C@H]3C[C@@H]4CNCC[C@@H]4C3)c12	0.047
COC(=O)c1cccc2onc([C@H](O)[C@H]3C[C@@H]4CCNC[C@H]4C3)c12	0.002
COC(=O)c1cccc2onc([C@H](O)[C@H]3C[C@H]4CCNC[C@@H]4C3)c12	0.000

### C11H13NO2S (±0.011 eV)

isomer	enthalpy above the lowest of these (eV)
CC(=O)N[C@H]1CC[C@@H](c2cccs2)C1=O	0.032
CC(=O)N[C@H]1CC[C@H](c2cccs2)C1=O	0.000

### C13H19N5O4S (±0.04 eV)

isomer	enthalpy above the lowest of these (eV)
CC(C)c1noc2c1OC[C@]2(C#N)S(=O)(=O)N[C@@]1(CN)CCN1	3.157
COC(=O)[C@H]1CCSCN[C@H]([C@@H](O)c2cc(/C=N/O)nnn2)C1	2.859
COC(=O)N[C@]1(/C=N/O)OC[C@H]([C@H](c2cccnn2)N(C)C)S1	2.325
O=C(CS)N[C@H](O)Cc1nnncc1C(=O)N[C@H]1CCCCO1	0.003
COC(=O)c1cnncc1NC(=O)[C@H]1CS[C@H](O)NC[C@H]1CN	0.000